Geometry and vibrations of C=C(/C=C\c1ccc(C)cc1)SC, C12H14S, computed (isolated molecules, Å, at the energy minimum)

27
C=C(/C=C\c1ccc(C)cc1)SC
C 2.12 -1.93 -0.56
C 0.91 -2.48 -0.67
C -0.11 -2.00 -1.62
C -0.63 -0.76 -1.70
C -0.38 0.41 -0.83
C -0.46 1.69 -1.39
C -0.26 2.82 -0.61
C 0.02 2.72 0.75
C 0.24 3.94 1.59
C 0.08 1.44 1.31
C -0.12 0.31 0.54
S 0.54 -3.98 0.19
C -1.12 -3.65 0.79
H 2.84 -2.32 0.15
H 2.40 -1.09 -1.17
H -0.48 -2.74 -2.32
H -1.32 -0.57 -2.51
H -0.69 1.79 -2.44
H -0.32 3.80 -1.07
H 0.12 4.85 1.01
H -0.46 3.97 2.43
H 1.25 3.94 2.02
H 0.27 1.34 2.37
H -0.07 -0.67 1.00
H -1.47 -4.57 1.25
H -1.79 -3.38 -0.02
H -1.12 -2.86 1.54

Harmonic vibrations (cm^-1): 20, 23, 40, 53, 90, 126, 150, 163, 229, 246, 312, 341, 360, 403, 413, 461, 478, 574, 614, 656, 686, 714, 729, 735, 782, 814, 834, 849, 864, 914, 956, 966, 976, 985, 992, 996, 1009, 1040, 1064, 1132, 1177, 1196, 1206, 1244, 1252, 1322, 1344, 1356, 1416, 1418, 1434, 1452, 1473, 1490, 1494, 1502, 1553, 1612, 1645, 1662, 1681, 3039, 3050, 3103, 3127, 3137, 3141, 3148, 3150, 3157, 3168, 3170, 3185, 3208, 3246
Zero-point energy: 585 kJ/mol
Entropy at 298.15 K (vibrations below 60 cm^-1 counted as 60): 496.9 J/(mol K)
Rotational constants (GHz): 1.535, 0.340, 0.319